**Reaction energies, computed (isolated molecules, 298.15 K, ±2 to 5 kJ/mol)**

reaction	type	ΔH (kJ/mol)	Gibbs energy of reaction (kJ/mol)
COC(=O)CC(C)(C)C(C)C + methane (C) ⇌ ethane (CC) + CCC(C)(C)CC(=O)OC	exchange of groups with methane	9	3
COC(=O)CC(C)(C)C(C)C + water (O) ⇌ CC(C)C(C)(C)CC(=O)O + methanol (CO)	hydrolysis of the C(=O)-O bond	22	17
COC(=O)CC(C)(C)C(C)C + methane (C) ⇌ CCC(C)(C)C(C)C + methyl formate (COC=O)	exchange of groups with methane	42	33
COC(=O)CC(C)(C)C(C)C + chlorine (ClCl) ⇌ COC(=O)CC(C)(CCl)C(C)C + hydrogen chloride (Cl)	chlorination of a saturated carbon	-121	-117
COC(=O)CC(C)(C)C(C)C + chlorine (ClCl) ⇌ CC(C)C(C)(C)CC(=O)OCCl + hydrogen chloride (Cl)	chlorination of a saturated carbon	-119	-115
N#CCC(CN)c1ccncc1 + chlorine (ClCl) ⇌ N#CCC(CN)c1ccnc(Cl)c1 + hydrogen chloride (Cl)	chlorination of the aromatic ring	-128	-125
N#CCC(CN)c1ccncc1 + methane (C) ⇌ acetonitrile (CC#N) + CC(CN)c1ccncc1	exchange of groups with methane	8	2
N#CCC(CN)c1ccncc1 + chlorine (ClCl) ⇌ N#CCC(CN)c1ccncc1Cl + hydrogen chloride (Cl)	chlorination of the aromatic ring	-120	-117
N#CCC(CN)c1ccncc1 + nitric acid (O[N+](=O)[O-]) ⇌ N#CCC(CN)c1ccncc1[N+](=O)[O-] + water (O)	nitration of the aromatic ring with nitric acid	-106	-100
N#CCC(CN)c1ccncc1 + chlorine (ClCl) ⇌ N#CCC(Cl)(CN)c1ccncc1 + hydrogen chloride (Cl)	chlorination of a saturated carbon	-120	-115
N#CCC(CN)c1ccncc1 + chlorine (ClCl) ⇌ N#CCC(c1ccncc1)C(N)Cl + hydrogen chloride (Cl)	chlorination of a saturated carbon	-143	-139
N#CCC(CN)c1ccncc1 + water (O) ⇌ NCC(CC(N)=O)c1ccncc1	addition of water to the C≡N bond	-74	-24
N#CCC(CN)c1ccncc1 + nitric acid (O[N+](=O)[O-]) ⇌ N#CCC(CN)c1ccnc([N+](=O)[O-])c1 + water (O)	nitration of the aromatic ring with nitric acid	-119	-113
N#CN1CCOC(Cc2ccccc2)C1 + chlorine (ClCl) ⇌ N#CN1CCOC(Cl)(Cc2ccccc2)C1 + hydrogen chloride (Cl)	chlorination of a saturated carbon	-137	-133
N#CN1CCOC(Cc2ccccc2)C1 + water (O) ⇌ NC(=O)N1CCOC(Cc2ccccc2)C1	addition of water to the C≡N bond	-128	-80
N#CN1CCOC(Cc2ccccc2)C1 + chlorine (ClCl) ⇌ N#CN1CCOC(C(Cl)c2ccccc2)C1 + hydrogen chloride (Cl)	chlorination of a saturated carbon	-117	-114
N#CN1CCOC(Cc2ccccc2)C1 + nitric acid (O[N+](=O)[O-]) ⇌ N#CN1CCOC(Cc2ccc([N+](=O)[O-])cc2)C1 + water (O)	nitration of the aromatic ring with nitric acid	-128	-121
N#CN1CCOC(Cc2ccccc2)C1 + chlorine (ClCl) ⇌ N#CN1CCOC(Cc2ccccc2Cl)C1 + hydrogen chloride (Cl)	chlorination of the aromatic ring	-126	-123
N#CN1CCOC(Cc2ccccc2)C1 + chlorine (ClCl) ⇌ N#CN1CCOC(Cc2ccc(Cl)cc2)C1 + hydrogen chloride (Cl)	chlorination of the aromatic ring	-123	-121
N#CN1CCOC(Cc2ccccc2)C1 + methane (C) ⇌ CC1CN(C#N)CCO1 + toluene (Cc1ccccc1)	exchange of groups with methane	10	-3
N#CN1CCOC(Cc2ccccc2)C1 + nitric acid (O[N+](=O)[O-]) ⇌ N#CN1CCOC(Cc2ccccc2[N+](=O)[O-])C1 + water (O)	nitration of the aromatic ring with nitric acid	-118	-110
CC(C)c1cc(C(O)C2CCSC2)cc(C(C)(C)Br)c1C(F)F + chlorine (ClCl) ⇌ CC(C)c1cc(C(O)C2CSC(Cl)C2)cc(C(C)(C)Br)c1C(F)F + hydrogen chloride (Cl)	chlorination of a saturated carbon	-122	-117
CC(C)c1cc(C(O)C2CCSC2)cc(C(C)(C)Br)c1C(F)F + nitric acid (O[N+](=O)[O-]) ⇌ CC(C)c1c(C(F)F)c(C(C)(C)Br)cc(C(O)C2CCSC2)c1[N+](=O)[O-] + water (O)	nitration of the aromatic ring with nitric acid	-89	-80
CC(C)c1cc(C(O)C2CCSC2)cc(C(C)(C)Br)c1C(F)F + hydrogen peroxide (OO) ⇌ CC(C)c1cc(C(O)C2CCS(=O)C2)cc(C(C)(C)Br)c1C(F)F + water (O)	oxidation of the sulfur atom with hydrogen peroxide	-233	-222
CC(C)c1cc(C(O)C2CCSC2)cc(C(C)(C)Br)c1C(F)F + methane (C) ⇌ ethane (CC) + CCc1cc(C(O)C2CCSC2)cc(C(C)(C)Br)c1C(F)F	exchange of groups with methane	15	14
CC(C)c1cc(C(O)C2CCSC2)cc(C(C)(C)Br)c1C(F)F + nitric acid (O[N+](=O)[O-]) ⇌ CC(C)c1cc(C(O)C2CCSC2)c([N+](=O)[O-])c(C(C)(C)Br)c1C(F)F + water (O)	nitration of the aromatic ring with nitric acid	-63	-53
CC(C)c1cc(C(O)C2CCSC2)cc(C(C)(C)Br)c1C(F)F + chlorine (ClCl) ⇌ CC(C)c1cc(C(O)C2CCSC2)cc(C(C)(C)Br)c1C(F)(F)Cl + hydrogen chloride (Cl)	chlorination of a saturated carbon	-87	-80
CC(C)c1cc(C(O)C2CCSC2)cc(C(C)(C)Br)c1C(F)F + hydrogen chloride (Cl) ⇌ CC(C)c1cc(C(O)C2CCSC2)cc(C(C)(C)Cl)c1C(F)F + hydrogen bromide (Br)	exchange of bromine for chlorine	7	6
CC(C)c1cc(C(O)C2CCSC2)cc(C(C)(C)Br)c1C(F)F ⇌ CC(C)c1cc(C(=O)C2CCSC2)cc(C(C)(C)Br)c1C(F)F + hydrogen ([H][H])	loss of hydrogen from the alcohol	61	24
CC(C)(C)CNS(=O)(=O)c1cccc(N)c1 + chlorine (ClCl) ⇌ CC(C)(CCl)CNS(=O)(=O)c1cccc(N)c1 + hydrogen chloride (Cl)	chlorination of a saturated carbon	-124	-120
CC(C)(C)CNS(=O)(=O)c1cccc(N)c1 + chlorine (ClCl) ⇌ CC(C)(C)CNS(=O)(=O)c1cc(N)cc(Cl)c1 + hydrogen chloride (Cl)	chlorination of the aromatic ring	-121	-118
CC(C)(C)CNS(=O)(=O)c1cccc(N)c1 + methane (C) ⇌ ethane (CC) + CC(C)CNS(=O)(=O)c1cccc(N)c1	exchange of groups with methane	23	16
CC(C)(C)CNS(=O)(=O)c1cccc(N)c1 + nitric acid (O[N+](=O)[O-]) ⇌ CC(C)(C)CNS(=O)(=O)c1ccc([N+](=O)[O-])c(N)c1 + water (O)	nitration of the aromatic ring with nitric acid	-128	-121
CC(C)(C)CNS(=O)(=O)c1cccc(N)c1 + chlorine (ClCl) ⇌ CC(C)(C)C(Cl)NS(=O)(=O)c1cccc(N)c1 + hydrogen chloride (Cl)	chlorination of a saturated carbon	-132	-128
CC(C)(C)CNS(=O)(=O)c1cccc(N)c1 + nitric acid (O[N+](=O)[O-]) ⇌ CC(C)(C)CNS(=O)(=O)c1cccc(N)c1[N+](=O)[O-] + water (O)	nitration of the aromatic ring with nitric acid	-108	-99
CC(C)(C)CNS(=O)(=O)c1cccc(N)c1 + chlorine (ClCl) ⇌ CC(C)(C)CNS(=O)(=O)c1cc(N)ccc1Cl + hydrogen chloride (Cl)	chlorination of the aromatic ring	-113	-109
C#Cc1cc2ccc(C(=O)OC)cc2o1 + chlorine (ClCl) ⇌ C#Cc1cc2ccc(C(=O)OCCl)cc2o1 + hydrogen chloride (Cl)	chlorination of a saturated carbon	-112	-110
C#Cc1cc2ccc(C(=O)OC)cc2o1 + chlorine (ClCl) ⇌ C#Cc1cc2c(Cl)cc(C(=O)OC)cc2o1 + hydrogen chloride (Cl)	chlorination of the aromatic ring	-121	-119
C#Cc1cc2ccc(C(=O)OC)cc2o1 + nitric acid (O[N+](=O)[O-]) ⇌ C#Cc1cc2c([N+](=O)[O-])cc(C(=O)OC)cc2o1 + water (O)	nitration of the aromatic ring with nitric acid	-122	-116
C#Cc1cc2ccc(C(=O)OC)cc2o1 + methane (C) ⇌ C#Cc1cc2ccc(C)cc2o1 + methyl formate (COC=O)	exchange of groups with methane	43	31
C#Cc1cc2ccc(C(=O)OC)cc2o1 + chlorine (ClCl) ⇌ C#Cc1cc2ccc(C(=O)OC)c(Cl)c2o1 + hydrogen chloride (Cl)	chlorination of the aromatic ring	-93	-90
C#Cc1cc2ccc(C(=O)OC)cc2o1 + methane (C) ⇌ acetylene (C#C) + COC(=O)c1ccc2cc(C)oc2c1	exchange of groups with methane	16	15
C#Cc1cc2ccc(C(=O)OC)cc2o1 + nitric acid (O[N+](=O)[O-]) ⇌ C#Cc1cc2cc([N+](=O)[O-])c(C(=O)OC)cc2o1 + water (O)	nitration of the aromatic ring with nitric acid	-97	-91
C#Cc1cc2ccc(C(=O)OC)cc2o1 + hydrogen ([H][H]) ⇌ C=Cc1cc2ccc(C(=O)OC)cc2o1	hydrogenation of the C#C bond to C=C	-189	-151
COCC=Cc1cccc(F)c1 + chlorine (ClCl) ⇌ COCC=Cc1cc(F)ccc1Cl + hydrogen chloride (Cl)	chlorination of the aromatic ring	-117	-113
COCC=Cc1cccc(F)c1 + hydrogen bromide (Br) ⇌ COCCC(Br)c1cccc(F)c1	addition of hydrogen bromide to the C=C bond	-67	-19
COCC=Cc1cccc(F)c1 + nitric acid (O[N+](=O)[O-]) ⇌ COCC=Cc1cc(F)ccc1[N+](=O)[O-] + water (O)	nitration of the aromatic ring with nitric acid	-111	-103
COCC=Cc1cccc(F)c1 + hydrogen ([H][H]) ⇌ COCCCc1cccc(F)c1	hydrogenation of the C=C bond	-118	-79
COCC=Cc1cccc(F)c1 + hydrogen bromide (Br) ⇌ COCC(Br)Cc1cccc(F)c1	addition of hydrogen bromide to the C=C bond	-69	-20
COCC=Cc1cccc(F)c1 + water (O) ⇌ COCC(O)Cc1cccc(F)c1	addition of water to the C=C bond	-45	5
COCC=Cc1cccc(F)c1 + methane (C) ⇌ C=Cc1cccc(F)c1 + CCOC	exchange of groups with methane	17	8
COCC=Cc1cccc(F)c1 + chlorine (ClCl) ⇌ COC(Cl)C=Cc1cccc(F)c1 + hydrogen chloride (Cl)	chlorination of a saturated carbon	-141	-138
CC(C)c1ccc(CN)s1 + chlorine (ClCl) ⇌ CC(C)(Cl)c1ccc(CN)s1 + hydrogen chloride (Cl)	chlorination of a saturated carbon	-130	-126
CC(C)c1ccc(CN)s1 + nitric acid (O[N+](=O)[O-]) ⇌ CC(C)c1sc(CN)cc1[N+](=O)[O-] + water (O)	nitration of the aromatic ring with nitric acid	-126	-117
CC(C)c1ccc(CN)s1 + chlorine (ClCl) ⇌ CC(C)c1cc(Cl)c(CN)s1 + hydrogen chloride (Cl)	chlorination of the aromatic ring	-122	-119
CC(C)c1ccc(CN)s1 + nitric acid (O[N+](=O)[O-]) ⇌ CC(C)c1cc([N+](=O)[O-])c(CN)s1 + water (O)	nitration of the aromatic ring with nitric acid	-129	-119
CC(C)c1ccc(CN)s1 + methane (C) ⇌ methylamine (CN) + Cc1ccc(C(C)C)s1	exchange of groups with methane	18	9
CC(C)c1ccc(CN)s1 + chlorine (ClCl) ⇌ CC(C)c1ccc(C(N)Cl)s1 + hydrogen chloride (Cl)	chlorination of a saturated carbon	-139	-135
CC(C)c1ccc(CN)s1 + chlorine (ClCl) ⇌ CC(C)c1sc(CN)cc1Cl + hydrogen chloride (Cl)	chlorination of the aromatic ring	-120	-118
CC(C)c1ccc(CN)s1 + methane (C) ⇌ propane (CCC) + Cc1ccc(CN)s1	exchange of groups with methane	18	9
O=S1(=O)CCC=C1Cl + water (O) ⇌ O=S1(=O)CCC(O)C1Cl	addition of water to the C=C bond	-48	2
O=S1(=O)CCC=C1Cl + chlorine (ClCl) ⇌ O=S1(=O)C(Cl)=CCC1Cl + hydrogen chloride (Cl)	chlorination of a saturated carbon	-100	-97
O=S1(=O)CCC=C1Cl + hydrogen chloride (Cl) ⇌ O=S1(=O)CCC(Cl)C1Cl	addition of hydrogen chloride to the C=C bond	-54	-6
O=S1(=O)CCC=C1Cl + bromine (BrBr) ⇌ O=S1(=O)CCC(Br)C1(Cl)Br	addition of bromine to the C=C bond	-84	-34
O=S1(=O)CCC=C1Cl + hydrogen chloride (Cl) ⇌ O=S1(=O)CCCC1(Cl)Cl	addition of hydrogen chloride to the C=C bond	-42	5
O=S1(=O)CCC=C1Cl + water (O) ⇌ O=S1(=O)CCCC1(O)Cl	addition of water to the C=C bond	-66	-16
O=S1(=O)CCC=C1Cl + chlorine (ClCl) ⇌ O=S1(=O)CC(Cl)C=C1Cl + hydrogen chloride (Cl)	chlorination of a saturated carbon	-112	-109
O=S1(=O)CCC=C1Cl + hydrogen bromide (Br) ⇌ O=S1(=O)CCCC1(Cl)Br	addition of hydrogen bromide to the C=C bond	-49	-2
C=CNC(=O)Nc1ccc(F)cc1 + water (O) ⇌ O=C(NCCO)Nc1ccc(F)cc1	addition of water to the C=C bond	-29	19
C=CNC(=O)Nc1ccc(F)cc1 + chlorine (ClCl) ⇌ C=CNC(=O)Nc1ccc(F)c(Cl)c1 + hydrogen chloride (Cl)	chlorination of the aromatic ring	-111	-109
C=CNC(=O)Nc1ccc(F)cc1 + hydrogen bromide (Br) ⇌ O=C(NCCBr)Nc1ccc(F)cc1	addition of hydrogen bromide to the C=C bond	-62	-14
C=CNC(=O)Nc1ccc(F)cc1 + hydrogen chloride (Cl) ⇌ CC(Cl)NC(=O)Nc1ccc(F)cc1	addition of hydrogen chloride to the C=C bond	-65	-18
C=CNC(=O)Nc1ccc(F)cc1 + water (O) ⇌ C=CN + O=C(O)Nc1ccc(F)cc1	hydrolysis of the C(=O)-N bond	6	2
C=CNC(=O)Nc1ccc(F)cc1 + 1,3-butadiene (C=CC=C) ⇌ O=C(Nc1ccc(F)cc1)NC1CC=CCC1	Diels-Alder reaction with 1,3-butadiene	-157	-94
C=CNC(=O)Nc1ccc(F)cc1 + water (O) ⇌ C=CNC(=O)O + Nc1ccc(F)cc1	hydrolysis of the C(=O)-N bond	-2	-7
C=CNC(=O)Nc1ccc(F)cc1 + bromine (BrBr) ⇌ O=C(Nc1ccc(F)cc1)NC(Br)CBr	addition of bromine to the C=C bond	-109	-60
C=C(C)C(Cl)CCO + chlorine (ClCl) ⇌ C=C(C)C(Cl)(Cl)CCO + hydrogen chloride (Cl)	chlorination of a saturated carbon	-105	-99
C=C(C)C(Cl)CCO + water (O) ⇌ CC(CO)C(Cl)CCO	addition of water to the C=C bond	-30	17
C=C(C)C(Cl)CCO + water (O) ⇌ CC(C)(O)C(Cl)CCO	addition of water to the C=C bond	-63	-6
C=C(C)C(Cl)CCO + hydrogen bromide (Br) ⇌ CC(C)(Br)C(Cl)CCO	addition of hydrogen bromide to the C=C bond	-76	-27
C=C(C)C(Cl)CCO ⇌ C=C(C)C(Cl)CC=O + hydrogen ([H][H])	loss of hydrogen from the alcohol	79	42
C=C(C)C(Cl)CCO + 1,3-butadiene (C=CC=C) ⇌ CC1(C(Cl)CCO)CC=CCC1	Diels-Alder reaction with 1,3-butadiene	-159	-93
C=C(C)C(Cl)CCO + methane (C) ⇌ C=C(C)C(C)Cl + ethanol (CCO)	exchange of groups with methane	14	5
C=C(C)C(Cl)CCO + hydrogen bromide (Br) ⇌ CC(CBr)C(Cl)CCO	addition of hydrogen bromide to the C=C bond	-65	-18
CC(=O)Nc1cncc(CN)c1 + chlorine (ClCl) ⇌ CC(=O)Nc1cnc(Cl)c(CN)c1 + hydrogen chloride (Cl)	chlorination of the aromatic ring	-129	-125
CC(=O)Nc1cncc(CN)c1 + chlorine (ClCl) ⇌ CC(=O)Nc1cncc(CN)c1Cl + hydrogen chloride (Cl)	chlorination of the aromatic ring	-123	-119
CC(=O)Nc1cncc(CN)c1 + nitric acid (O[N+](=O)[O-]) ⇌ CC(=O)Nc1cncc(CN)c1[N+](=O)[O-] + water (O)	nitration of the aromatic ring with nitric acid	-109	-99
CC(=O)Nc1cncc(CN)c1 + methane (C) ⇌ ethane (CC) + NCc1cncc(NC=O)c1	exchange of groups with methane	37	36
CC(=O)Nc1cncc(CN)c1 + chlorine (ClCl) ⇌ CC(=O)Nc1cncc(C(N)Cl)c1 + hydrogen chloride (Cl)	chlorination of a saturated carbon	-141	-137
CC(=O)Nc1cncc(CN)c1 + nitric acid (O[N+](=O)[O-]) ⇌ CC(=O)Nc1cc(CN)cnc1[N+](=O)[O-] + water (O)	nitration of the aromatic ring with nitric acid	-125	-117
CC(=O)Nc1cncc(CN)c1 + water (O) ⇌ acetic acid (CC(=O)O) + NCc1cncc(N)c1	hydrolysis of the C(=O)-N bond	6	0
CC(=O)Nc1cncc(CN)c1 + chlorine (ClCl) ⇌ NCc1cncc(NC(=O)CCl)c1 + hydrogen chloride (Cl)	chlorination of a saturated carbon	-112	-106